Calculated effects of one substituent (isolated molecules, 298.15 K, from a machine-learned potential, ±0.5 kcal/mol)

Bond dissociation enthalpy

substituent,molecule,product,bond dissociation enthalpy (kcal/mol)
2-thienyl,NC(=O)C(Nc1cccs1)C(=O)O,NC(=O)C([N]c1cccs1)C(=O)O + [H],80.7
phenoxy,NC(=O)C(NOc1ccccc1)C(=O)O,NC(=O)C([N]Oc1ccccc1)C(=O)O + [H],86.4
dimethylphosphino,CP(C)NC(C(N)=O)C(=O)O,CP(C)[N]C(C(N)=O)C(=O)O + [H],90.0
cyclopropyl,NC(=O)C(NC1CC1)C(=O)O,NC(=O)C([N]C1CC1)C(=O)O + [H],93.8
cyanomethyl,N#CCNC(C(N)=O)C(=O)O,N#CC[N]C(C(N)=O)C(=O)O + [H],98.2
tert-butyl,CC(C)(C)NC(C(N)=O)C(=O)O,CC(C)(C)[N]C(C(N)=O)C(=O)O + [H],101.2
H,NC(=O)C(N)C(=O)O,[NH]C(C(N)=O)C(=O)O + [H],101.4

Proton affinity

substituent,molecule,product,proton affinity (kcal/mol)
cyano,C#Cc1nccc(C#N)n1,C#Cc1nc(C#N)cc[nH+]1,203.5
formyl,C#Cc1nccc(C=O)n1,C#Cc1nc(C=O)cc[nH+]1,209.2
fluoro,C#Cc1nccc(F)n1,C#Cc1nc(F)cc[nH+]1,210.0
acetyl,C#Cc1nccc(C(C)=O)n1,C#Cc1nc(C(C)=O)cc[nH+]1,211.9
methoxycarbonyl,C#Cc1nccc(C(=O)OC)n1,C#Cc1nc(C(=O)OC)cc[nH+]1,213.1
mercapto,C#Cc1nccc(S)n1,C#Cc1nc(S)cc[nH+]1,218.3
ethyl,C#Cc1nccc(CC)n1,C#Cc1nc(CC)cc[nH+]1,219.4
vinyl,C#Cc1nccc(C=C)n1,C#Cc1nc(C=C)cc[nH+]1,219.9
benzyl,C#Cc1nccc(Cc2ccccc2)n1,C#Cc1nc(Cc2ccccc2)cc[nH+]1,221.1
acetamido,C#Cc1nccc(NC(C)=O)n1,C#Cc1nc(NC(C)=O)cc[nH+]1,223.5
amino,C#Cc1nccc(N)n1,C#Cc1nc(N)cc[nH+]1,227.8
dimethylamino,C#Cc1nccc(N(C)C)n1,C#Cc1nc(N(C)C)cc[nH+]1,234.3